## Geometry (calculated, gas phase, Å, at the energy minimum)

31
C13H16O2
O 1.16 -1.75 4.96
H 2.77 0.12 3.77
H 3.18 -1.48 5.36
H -2.63 2.18 -5.88
H -2.24 2.46 -3.12
C -0.40 0.48 -2.51
C 1.95 -0.27 3.19
H -0.48 1.33 -5.01
C 0.59 0.24 -0.28
H 2.44 0.92 1.49
H 1.33 0.98 -0.57
C -1.32 0.15 -3.44
C 0.04 -1.71 2.91
H -1.11 -0.83 -0.94
H 2.10 -0.19 5.95
C -1.40 0.78 -4.79
H 2.09 -1.78 6.73
H -3.51 1.20 -4.70
C 1.76 0.18 1.88
C 1.08 -1.23 3.70
O -2.44 2.83 -3.99
H -1.52 0.01 -5.56
H 0.36 1.21 -2.76
C -0.35 -0.10 -1.18
H -2.08 -0.58 -3.18
H -0.95 -1.64 1.03
C 2.20 -1.26 5.79
C -2.58 1.74 -4.88
C 0.73 -0.29 1.08
H -0.63 -2.46 3.33
C -0.13 -1.25 1.62

Structure: COc1ccc(/C=C/C=C/CCO)cc1

31
C13H16O2
O 0.35 -3.75 -4.04
H 2.33 -3.47 -4.18
H -0.38 -3.52 -3.45
H -1.68 2.87 1.14
C 1.43 -1.59 -3.63
H -2.28 4.25 2.86
H -3.53 3.81 4.05
O -2.13 2.40 3.79
C 1.57 -0.42 0.60
H -0.67 -0.96 -3.36
H 1.31 -1.30 -4.67
C -2.91 3.44 3.24
H 1.03 -0.70 3.20
H -0.61 -0.36 -1.07
C -0.19 1.37 0.83
H -0.05 1.64 -0.21
C 0.58 0.34 1.38
C 0.42 0.07 2.75
C -1.26 1.77 2.95
H -3.55 3.08 2.44
C -0.49 0.76 3.52
C 1.52 -3.11 -3.55
H 2.37 -1.17 -3.28
H -0.61 0.55 4.57
C 0.27 -1.05 -2.83
C -1.11 2.08 1.60
H 2.32 -1.37 -1.08
H 2.47 -0.68 1.14
C 1.47 -0.84 -0.67
H 1.72 -3.41 -2.52
C 0.30 -0.72 -1.53

Structure: COc1ccc(/C=C\C=C/CCO)cc1